A distorted molecule, calculated positions (Å) and forces (eV/Å, ±0.009). Atoms in the order of the SMILES, hydrogens last

**COc1ccc(N2C[C@H]2CC(C)=O)cc1**

Energy above the relaxed shape: 1.436 eV

atom x y z Fx Fy Fz
C1 3.128 4.029 -0.318 1.781 -0.558 -1.350
O2 1.786 4.161 -0.098 -1.762 -0.054 -0.208
C3 1.052 2.989 -0.124 1.121 0.410 0.558
C4 1.614 1.728 -0.159 -1.798 -1.954 -0.684
C5 0.698 0.549 -0.149 5.760 2.833 0.032
C6 -0.568 0.764 0.054 -4.937 -0.312 0.223
N7 -1.422 -0.413 -0.006 -1.173 1.634 0.727
C8 -2.362 -0.511 1.145 1.510 -1.430 -0.047
C9 -1.212 -1.487 0.942 -3.310 0.477 -2.545
C10 -1.375 -2.839 0.328 -0.586 0.472 3.121
C11 -0.187 -3.251 -0.391 -2.766 -4.424 -1.462
C12 -0.388 -4.492 -1.254 -0.776 -1.878 -0.072
O13 0.871 -2.799 -0.292 4.732 2.831 0.684
C14 -1.182 2.067 0.176 2.874 -0.337 -0.678
C15 -0.318 3.170 0.049 -2.573 0.405 0.780
H16 3.600 5.016 -0.349 -0.366 -0.150 0.053
H17 3.575 3.463 0.495 0.353 -0.214 0.013
H18 3.352 3.513 -1.315 -0.238 0.535 1.243
H19 2.656 1.522 -0.329 0.121 0.244 0.144
H20 1.170 -0.413 -0.197 -0.233 -0.363 -0.140
H21 -3.342 -0.880 0.973 -0.691 -0.049 -0.422
H22 -2.255 0.118 2.021 0.143 0.349 -0.317
H23 -0.420 -1.355 1.526 3.150 0.354 2.558
H24 -1.545 -3.549 1.184 0.256 0.182 -0.821
H25 -2.233 -2.908 -0.269 -1.212 0.045 -0.910
H26 0.548 -4.935 -1.670 -0.595 0.691 0.503
H27 -1.029 -4.196 -2.092 0.034 -0.164 0.007
H28 -0.956 -5.360 -0.717 0.898 1.703 -0.718
H29 -2.232 2.155 0.308 -0.589 0.131 0.127
H30 -0.754 4.209 0.197 0.869 -1.411 -0.402